Conformers, computed (gas phase, atoms numbered as in the SMILES, hydrogens last, ±0.4 kJ/mol)

C=C(C)CCCCCO:

| conformer | shape | relative energy (kJ/mol) |
| --- | --- | --- |
| 1 | C1-C2-C4-C5 -119°; C2-C4-C5-C6 59°; C4-C5-C6-C7 179°; C5-C6-C7-C8 -178°; C6-C7-C8-O9 -65° | 0.00 |
| 2 | C1-C2-C4-C5 118°; C2-C4-C5-C6 -60°; C4-C5-C6-C7 -178°; C5-C6-C7-C8 177°; C6-C7-C8-O9 -62° | 1.31 |
| 3 | C1-C2-C4-C5 0°; C2-C4-C5-C6 -180°; C4-C5-C6-C7 -180°; C5-C6-C7-C8 179°; C6-C7-C8-O9 -61° | 1.31 |
| 4 | C1-C2-C4-C5 0°; C2-C4-C5-C6 180°; C4-C5-C6-C7 -180°; C5-C6-C7-C8 -180°; C6-C7-C8-O9 178° | 1.62 |
| 5 | C1-C2-C4-C5 112°; C2-C4-C5-C6 -179°; C4-C5-C6-C7 179°; C5-C6-C7-C8 -178°; C6-C7-C8-O9 -65° | 1.79 |

C=C(C)CCCCOC:

| conformer | shape | relative energy (kJ/mol) |
| --- | --- | --- |
| 1 | C1-C2-C4-C5 123°; C2-C4-C5-C6 -60°; C4-C5-C6-C7 179°; C5-C6-C7-O8 -63°; C6-C7-O8-C9 180° | 0.00 |
| 2 | C1-C2-C4-C5 120°; C2-C4-C5-C6 -57°; C4-C5-C6-C7 -60°; C5-C6-C7-O8 -56°; C6-C7-O8-C9 179° | 0.28 |
| 3 | C1-C2-C4-C5 -120°; C2-C4-C5-C6 60°; C4-C5-C6-C7 179°; C5-C6-C7-O8 -179°; C6-C7-O8-C9 -180° | 2.40 |
| 4 | C1-C2-C4-C5 -113°; C2-C4-C5-C6 174°; C4-C5-C6-C7 61°; C5-C6-C7-O8 57°; C6-C7-O8-C9 180° | 2.80 |
| 5 | C1-C2-C4-C5 111°; C2-C4-C5-C6 -180°; C4-C5-C6-C7 179°; C5-C6-C7-O8 -180°; C6-C7-O8-C9 180° | 3.11 |

C=C(C)CCCOC(F)(F)F:

| conformer | shape | relative energy (kJ/mol) |
| --- | --- | --- |
| 1 | C1-C2-C4-C5 112°; C2-C4-C5-C6 -60°; C4-C5-C6-O7 -63°; C5-C6-O7-C8 177°; C6-O7-C8-F9 59° | 0.00 |
| 2 | C1-C2-C4-C5 1°; C2-C4-C5-C6 178°; C4-C5-C6-O7 63°; C5-C6-O7-C8 -178°; C6-O7-C8-F9 -180° | 2.08 |
| 3 | C1-C2-C4-C5 119°; C2-C4-C5-C6 -59°; C4-C5-C6-O7 -178°; C5-C6-O7-C8 -179°; C6-O7-C8-F9 60° | 2.13 |
| 4 | C1-C2-C4-C5 -113°; C2-C4-C5-C6 177°; C4-C5-C6-O7 64°; C5-C6-O7-C8 -177°; C6-O7-C8-F9 -60° | 2.87 |
| 5 | C1-C2-C4-C5 0°; C2-C4-C5-C6 180°; C4-C5-C6-O7 -180°; C5-C6-O7-C8 -180°; C6-O7-C8-F9 -60° | 3.45 |